# Enthalpies of isomers of C14H18FN5O2 (calculated, gas phase, 298.15 K, ±1.3 kJ/mol)

isomer	enthalpy above the lowest of these (kJ/mol)
OC[C@H]1OC[C@@]1(F)C#CC[C@H]1CCN[C@H]1/C=N/c1cnn[nH]1	12
OC[C@H]1OC[C@]1(F)C#CC[C@H]1CCN[C@@H]1/C=N/c1cnn[nH]1	0
OC[C@H]1OC[C@]1(F)C#CC[C@H]1CCN[C@H]1/C=N\c1cnn[nH]1	17
OC[C@H]1OC[C@]1(F)C#CC[C@@H]1CCN[C@H]1/C=N\c1cnn[nH]1	14